## Reaction enthalpies from bond strengths (computed, isolated molecules, 298.15 K, bond dissociation enthalpies in kJ/mol, from a machine-learned potential, ±3 kJ/mol)

COC(=O)c1ccc2ccc(C(N)=O)nc2c1 + Cl (hydrogen chloride) -> COC(=O)c1ccc2ccc(Cl)nc2c1 + NC=O (formamide)
Broken: C-C in COC(=O)c1ccc2ccc(C(N)=O)nc2c1 414.2, Cl-H in Cl (hydrogen chloride) 431.1
Formed: C-Cl in COC(=O)c1ccc2ccc(Cl)nc2c1 386.4, C-H in NC=O (formamide) 392.6
ΔH = 845.3 - 779.0 = 66.3 kJ/mol